Bonds broken and formed, calculated (isolated molecules, 298.15 K, bond dissociation enthalpies in kcal/mol, ±0.5 kcal/mol):

CC(=O)NCC(N)CC(C)C + hydrogen ([H][H]) → CCCC(N)CNC(C)=O + methane (C)
Broken: C-C in CC(=O)NCC(N)CC(C)C 88.3, H-H in hydrogen ([H][H]) 104.1
Formed: C-H in CCCC(N)CNC(C)=O 98.3, C-H in methane (C) 104.7
ΔH = 192.4 - 203.0 = -10.6 kcal/mol

NC1CCN(F)C1 + water (O) → hydroxylamine (NO) + FN1CCCC1
Broken: N-C in NC1CCN(F)C1 84.5, O-H in water (O) 118.6
Formed: N-O in hydroxylamine (NO) 63.6, C-H in FN1CCCC1 97.9
ΔH = 203.1 - 161.5 = 41.6 kcal/mol